## Conformers, computed (isolated molecules, atoms numbered as in the SMILES, hydrogens last, from a machine-learned potential, ±0.1 kcal/mol)

### FC(F)(F)Oc1cccc(Br)c1

| conformer | shape | energy above the lowest (kcal/mol) |
| --- | --- | --- |
| 1 | F1-C2-O5-C6 179°; C2-O5-C6-C7 1° | 0.00 |
| 2 | F1-C2-O5-C6 180°; C2-O5-C6-C7 -180° | 0.05 |

### FC(F)(F)Oc1cccc(C(F)(F)F)c1

| conformer | shape | energy above the lowest (kcal/mol) |
| --- | --- | --- |
| 1 | F1-C2-O5-C6 -61°; C2-O5-C6-C7 -180°; C9-C10-C11-F12 -113° | 0.00 |
| 2 | F1-C2-O5-C6 -61°; C2-O5-C6-C7 0°; C9-C10-C11-F12 175° | 0.00 |

### FC(F)(F)c1cccc(C2CCC2)c1

| conformer | shape | energy above the lowest (kcal/mol) |
| --- | --- | --- |
| 1 | F1-C2-C5-C6 -91°; C8-C9-C10-C11 -127° | 0.00 |
| 2 | F1-C2-C5-C6 92°; C8-C9-C10-C11 53° | 0.07 |
| 3 | F1-C2-C5-C6 27°; C8-C9-C10-C11 144° | 0.09 |
| 4 | F1-C2-C5-C6 149°; C8-C9-C10-C11 -165° | 1.47 |
| 5 | F1-C2-C5-C6 -89°; C8-C9-C10-C11 -16° | 1.61 |

### FC(F)(F)c1cccc(Cc2ccccc2)c1

| conformer | shape | energy above the lowest (kcal/mol) |
| --- | --- | --- |
| 1 | F1-C2-C5-C6 -99°; C8-C9-C10-C11 -61°; C9-C10-C11-C12 114° | 0.00 |
| 2 | F1-C2-C5-C6 -92°; C8-C9-C10-C11 -39°; C9-C10-C11-C12 -64° | 0.04 |
| 3 | F1-C2-C5-C6 -71°; C8-C9-C10-C11 -62°; C9-C10-C11-C12 113° | 0.10 |
| 4 | F1-C2-C5-C6 -34°; C8-C9-C10-C11 -115°; C9-C10-C11-C12 -113° | 0.12 |
| 5 | F1-C2-C5-C6 157°; C8-C9-C10-C11 70°; C9-C10-C11-C12 -108° | 0.15 |

### FCc1cccc(-c2ccc(F)cc2)c1

| conformer | shape | energy above the lowest (kcal/mol) |
| --- | --- | --- |
| 1 | F1-C2-C3-C4 -173°; C6-C7-C8-C9 142° | 0.00 |
| 2 | F1-C2-C3-C4 7°; C6-C7-C8-C9 42° | 0.16 |

### FCc1cccc(-c2cccs2)c1

| conformer | shape | energy above the lowest (kcal/mol) |
| --- | --- | --- |
| 1 | F1-C2-C3-C4 174°; C6-C7-C8-C9 -154° | 0.00 |
| 2 | F1-C2-C3-C4 9°; C6-C7-C8-C9 -151° | 0.17 |